Calculated conformers (gas phase, atoms numbered as in the SMILES, hydrogens last, ±0.1 kcal/mol):

CC[C@H](C(=O)[C@H]1CC[C@H]2N[C@@H](F)C[C@@]2(C(N)=O)C1)[C@@H]1CNSC1

| conformer | shape | ΔE (kcal/mol) |
| --- | --- | --- |
| 1 | C1-C2-C3-C4 69°; C2-C3-C4-O5 -110°; C3-C4-C6-C7 125°; C13-C14-C15-N16 -65°; C14-C15-N16-H40 -5°; hydrogen bond N16-H···N10 2.25 Å | 0.00 |
| 2 | C1-C2-C3-C4 68°; C2-C3-C4-O5 -97°; C3-C4-C6-C7 84°; C13-C14-C15-N16 29°; C14-C15-N16-H40 173° | 2.09 |
| 3 | C1-C2-C3-C4 -147°; C2-C3-C4-O5 -95°; C3-C4-C6-C7 1°; C13-C14-C15-N16 68°; C14-C15-N16-H40 13°; C4 on C6 equatorial; N10 on C9 axial; C13 on C14 equatorial; C15 on C14 axial | 3.25 |
| 4 | C1-C2-C3-C4 57°; C2-C3-C4-O5 -120°; C3-C4-C6-C7 64°; C13-C14-C15-N16 -48°; C14-C15-N16-H40 -173°; C4 on C6 equatorial; N10 on C9 axial; C13 on C14 equatorial; C15 on C14 axial | 4.48 |
| 5 | C1-C2-C3-C4 -143°; C2-C3-C4-O5 -88°; C3-C4-C6-C7 -20°; C13-C14-C15-N16 43°; C14-C15-N16-H40 3° | 5.89 |

O=C[C@H](Br)/C=C/C1CC1

| conformer | shape | ΔE (kcal/mol) |
| --- | --- | --- |
| 1 | O1-C2-C3-Br4 -118°; C2-C3-C5-C6 -126°; C5-C6-C7-C8 17° | 0.00 |
| 2 | O1-C2-C3-Br4 122°; C2-C3-C5-C6 -131°; C5-C6-C7-C8 -88° | 0.14 |
| 3 | O1-C2-C3-Br4 -118°; C2-C3-C5-C6 -124°; C5-C6-C7-C8 -89° | 0.15 |
| 4 | O1-C2-C3-Br4 121°; C2-C3-C5-C6 -133°; C5-C6-C7-C8 37° | 0.41 |
| 5 | O1-C2-C3-Br4 -117°; C2-C3-C5-C6 -126°; C5-C6-C7-C8 41° | 0.43 |

CC(C)(C)[C@H]1CC[C@H](CC(=O)O)C1=O

| conformer | shape | ΔE (kcal/mol) |
| --- | --- | --- |
| 1 | C1-C2-C5-C6 167°; C7-C8-C9-C10 -63°; C8-C9-C10-O11 -6°; C9-C10-O12-H32 178° | 0.00 |
| 2 | C1-C2-C5-C6 48°; C7-C8-C9-C10 72°; C8-C9-C10-O11 11°; C9-C10-O12-H32 -178° | 0.39 |
| 3 | C1-C2-C5-C6 -71°; C7-C8-C9-C10 158°; C8-C9-C10-O11 -121°; C9-C10-O12-H32 -1°; hydrogen bond O12-H···O14 1.77 Å | 1.37 |

CC(C)(C)[C@H]1CC[C@@H](CC(=O)O)C1=O

| conformer | shape | ΔE (kcal/mol) |
| --- | --- | --- |
| 1 | C1-C2-C5-C6 -69°; C7-C8-C9-C10 59°; C8-C9-C10-O11 7°; C9-C10-O12-H32 -178° | 0.00 |
| 2 | C1-C2-C5-C6 -71°; C7-C8-C9-C10 -72°; C8-C9-C10-O11 -8°; C9-C10-O12-H32 179° | 0.43 |
| 3 | C1-C2-C5-C6 168°; C7-C8-C9-C10 -66°; C8-C9-C10-O11 102°; C9-C10-O12-H32 178° | 1.03 |
| 4 | C1-C2-C5-C6 65°; C7-C8-C9-C10 62°; C8-C9-C10-O11 0°; C9-C10-O12-H32 -179° | 1.04 |
| 5 | C1-C2-C5-C6 -58°; C7-C8-C9-C10 -157°; C8-C9-C10-O11 122°; C9-C10-O12-H32 2°; hydrogen bond O12-H···O14 1.76 Å | 1.82 |

C[N@]1[C@H](Br)[C@H]1CC(=O)c1n[nH]c2ccccc12

| conformer | shape | ΔE (kcal/mol) |
| --- | --- | --- |
| 1 | C3-C5-C6-C7 147°; C5-C6-C7-O8 6°; C6-C7-C9-N10 1° | 0.00 |
| 2 | C3-C5-C6-C7 -94°; C5-C6-C7-O8 -96°; C6-C7-C9-N10 4° | 0.54 |
| 3 | C3-C5-C6-C7 -88°; C5-C6-C7-O8 1°; C6-C7-C9-N10 2° | 1.30 |

C[N@]1[C@@H](Br)[C@H]1CC(=O)c1n[nH]c2ccccc12

| conformer | shape | ΔE (kcal/mol) |
| --- | --- | --- |
| 1 | C3-C5-C6-C7 148°; C5-C6-C7-O8 4°; C6-C7-C9-N10 0° | 0.00 |
| 2 | C3-C5-C6-C7 151°; C5-C6-C7-O8 6°; C6-C7-C9-N10 2° | 0.02 |
| 3 | C3-C5-C6-C7 -89°; C5-C6-C7-O8 -8°; C6-C7-C9-N10 0° | 0.69 |